Computed bond dissociation enthalpy by substituent (isolated molecules, 298.15 K, from a machine-learned potential, ±0.4 kcal/mol)

substituent: molecule | product | bond dissociation enthalpy (kcal/mol)
- 4-methoxyphenyl: COc1ccc(C=C=CBr)cc1 | COc1ccc(C=C=[C]Br)cc1 + [H] | 88.8
- 4-pyridyl: BrC=C=Cc1ccncc1 | Br[C]=C=Cc1ccncc1 + [H] | 89.1
- methoxycarbonyl: COC(=O)C=C=CBr | COC(=O)C=C=[C]Br + [H] | 92.3
- bromo: BrC=C=CBr | Br[C]=C=CBr + [H] | 93.2
- dihydroxyboryl: OB(O)C=C=CBr | OB(O)C=C=[C]Br + [H] | 93.5
- H: C=C=CBr | C=C=[C]Br + [H] | 94.7
- allyl: C=CCC=C=CBr | C=CCC=C=[C]Br + [H] | 95.1
- tert-butyl: CC(C)(C)C=C=CBr | CC(C)(C)C=C=[C]Br + [H] | 95.6